Tautomers (computed, isolated molecules, 298.15 K, machine-learned potential, ±2 kJ/mol):

{"tautomer_a": "COC(=O)N1CCOC(=C(O)O)C1", "tautomer_b": "COC(=O)N1CCOC(C(=O)O)C1", "delta_h_a_to_b_kj_per_mol": -100, "delta_g_a_to_b_kj_per_mol": -97, "b_at_equilibrium": ">99"}
{"tautomer_a": "C=C(O)C1CN(C(=O)OC)CCO1", "tautomer_b": "COC(=O)N1CCOC(C(C)=O)C1", "delta_h_a_to_b_kj_per_mol": -44, "delta_g_a_to_b_kj_per_mol": -47, "b_at_equilibrium": ">99"}
{"tautomer_a": "COC(=O)N1CCOC(=C(C)O)C1", "tautomer_b": "COC(=O)N1CCOC(C(C)=O)C1", "delta_h_a_to_b_kj_per_mol": -36, "delta_g_a_to_b_kj_per_mol": -37, "b_at_equilibrium": ">99"}
{"tautomer_a": "COC(=O)N1CCOC(N=C(C)O)C1", "tautomer_b": "COC(=O)N1CCOC(NC(C)=O)C1", "delta_h_a_to_b_kj_per_mol": -48, "delta_g_a_to_b_kj_per_mol": -52, "b_at_equilibrium": ">99"}
{"tautomer_a": "C=C(O)NC1CN(C(=O)OC)CCO1", "tautomer_b": "COC(=O)N1CCOC(NC(C)=O)C1", "delta_h_a_to_b_kj_per_mol": -93, "delta_g_a_to_b_kj_per_mol": -100, "b_at_equilibrium": ">99"}
{"tautomer_a": "COC(=O)N1CCOC(=[N+]([O-])O)C1", "tautomer_b": "COC(=O)N1CCOC([N+](=O)[O-])C1", "delta_h_a_to_b_kj_per_mol": -65, "delta_g_a_to_b_kj_per_mol": -62, "b_at_equilibrium": ">99"}
{"tautomer_a": "COC1CN(C(=N)O)CCO1", "tautomer_b": "COC1CN(C(N)=O)CCO1", "delta_h_a_to_b_kj_per_mol": -62, "delta_g_a_to_b_kj_per_mol": -62, "b_at_equilibrium": ">99"}
{"tautomer_a": "C=C(O)ON1CCOC(OC)C1", "tautomer_b": "COC1CN(OC(C)=O)CCO1", "delta_h_a_to_b_kj_per_mol": -97, "delta_g_a_to_b_kj_per_mol": -100, "b_at_equilibrium": ">99"}